**Electron affinities of radicals, calculated (gas phase, 298.15 K, machine-learned potential, ±3 kJ/mol)**

radical: anion | electron affinity (kJ/mol)
O=C(NCOc1ccccc1)[C]1CCC2CCCC2C1: O=C(NCOc1ccccc1)[C-]1CCC2CCCC2C1 | 165.8
O=C([N]COc1ccccc1)C1CCC2CCCC2C1: O=C([N-]COc1ccccc1)C1CCC2CCCC2C1 | 318.7